Conformers (computed, gas phase, atoms numbered as in the SMILES, hydrogens last, ±0.1 kcal/mol)

N[C@@H](C(=O)NCc1ccc([N+](=O)[O-])cc1)C(F)F:

conformer	shape	relative energy (kcal/mol)
1	H19-N1-C2-C3 161°; N1-C2-C3-O4 165°; C2-C3-N5-C6 179°; C3-N5-C6-C7 -96°; N5-C6-C7-C8 59°	0.00
2	H19-N1-C2-C3 161°; N1-C2-C3-O4 168°; C2-C3-N5-C6 -177°; C3-N5-C6-C7 89°; N5-C6-C7-C8 -72°	0.04
3	H19-N1-C2-C3 159°; N1-C2-C3-O4 167°; C2-C3-N5-C6 179°; C3-N5-C6-C7 -91°; N5-C6-C7-C8 -106°	0.06

N[C@@H](C(=O)NCc1ccccc1)C(F)(F)F:

conformer	shape	relative energy (kcal/mol)
1	H17-N1-C2-C3 168°; N1-C2-C3-O4 158°; C2-C3-N5-C6 179°; C3-N5-C6-C7 -94°; N5-C6-C7-C8 -109°	0.00
2	H17-N1-C2-C3 -74°; N1-C2-C3-O4 163°; C2-C3-N5-C6 -172°; C3-N5-C6-C7 87°; N5-C6-C7-C8 96°	0.18
3	H17-N1-C2-C3 -172°; N1-C2-C3-O4 -157°; C2-C3-N5-C6 171°; C3-N5-C6-C7 -90°; N5-C6-C7-C8 -105°	0.57
4	H17-N1-C2-C3 -173°; N1-C2-C3-O4 -153°; C2-C3-N5-C6 -179°; C3-N5-C6-C7 92°; N5-C6-C7-C8 101°	0.60
5	H17-N1-C2-C3 -159°; N1-C2-C3-O4 26°; C2-C3-N5-C6 -175°; C3-N5-C6-C7 -171°; N5-C6-C7-C8 80°	0.99

N[C@@H](C(=O)NCc1ccccc1)C(F)F:

conformer	shape	relative energy (kcal/mol)
1	H16-N1-C2-C3 -82°; N1-C2-C3-O4 165°; C2-C3-N5-C6 179°; C3-N5-C6-C7 -97°; N5-C6-C7-C8 66°; hydrogen bond N5-H···N1 2.16 Å	0.00
2	H16-N1-C2-C3 161°; N1-C2-C3-O4 169°; C2-C3-N5-C6 -175°; C3-N5-C6-C7 93°; N5-C6-C7-C8 107°	0.02
3	H16-N1-C2-C3 -82°; N1-C2-C3-O4 169°; C2-C3-N5-C6 -178°; C3-N5-C6-C7 154°; N5-C6-C7-C8 93°	0.92
4	H16-N1-C2-C3 -160°; N1-C2-C3-O4 35°; C2-C3-N5-C6 -169°; C3-N5-C6-C7 84°; N5-C6-C7-C8 93°	3.20

N[C@@H](C(=O)NCc1ccccc1)C1CC1:

conformer	shape	relative energy (kcal/mol)
1	H16-N1-C2-C3 157°; N1-C2-C3-O4 169°; C2-C3-N5-C6 179°; C3-N5-C6-C7 -93°; N5-C6-C7-C8 71°; hydrogen bond N5-H···N1 2.14 Å	0.00
2	H16-N1-C2-C3 40°; N1-C2-C3-O4 -33°; C2-C3-N5-C6 -179°; C3-N5-C6-C7 100°; N5-C6-C7-C8 -59°	0.18
3	H16-N1-C2-C3 58°; N1-C2-C3-O4 36°; C2-C3-N5-C6 -169°; C3-N5-C6-C7 82°; N5-C6-C7-C8 90°	0.34
4	H16-N1-C2-C3 -81°; N1-C2-C3-O4 -13°; C2-C3-N5-C6 -177°; C3-N5-C6-C7 96°; N5-C6-C7-C8 -68°	0.55
5	H16-N1-C2-C3 167°; N1-C2-C3-O4 165°; C2-C3-N5-C6 -175°; C3-N5-C6-C7 -162°; N5-C6-C7-C8 -99°	0.86

N[C@@H](C(=O)NCc1ccccc1)c1ccco1:

conformer	shape	relative energy (kcal/mol)
1	H18-N1-C2-C3 -84°; N1-C2-C3-O4 171°; C2-C3-N5-C6 -173°; C3-N5-C6-C7 90°; N5-C6-C7-C8 -73°	0.00
2	H18-N1-C2-C3 87°; N1-C2-C3-O4 -164°; C2-C3-N5-C6 180°; C3-N5-C6-C7 94°; N5-C6-C7-C8 -67°; hydrogen bond N5-H···N1 2.14 Å	0.02
3	H18-N1-C2-C3 -158°; N1-C2-C3-O4 -164°; C2-C3-N5-C6 172°; C3-N5-C6-C7 -80°; N5-C6-C7-C8 -23°	0.34
4	H18-N1-C2-C3 -80°; N1-C2-C3-O4 -17°; C2-C3-N5-C6 -176°; C3-N5-C6-C7 111°; N5-C6-C7-C8 -41°	0.57
5	H18-N1-C2-C3 -26°; N1-C2-C3-O4 11°; C2-C3-N5-C6 -168°; C3-N5-C6-C7 87°; N5-C6-C7-C8 102°	0.74

N[C@@H](C(=O)NCc1ccco1)c1ccc(Cl)cc1:

conformer	shape	relative energy (kcal/mol)
1	H19-N1-C2-C3 73°; N1-C2-C3-O4 -158°; C2-C3-N5-C6 -179°; C3-N5-C6-C7 91°; N5-C6-C7-C8 -105°	0.00
2	H19-N1-C2-C3 73°; N1-C2-C3-O4 -159°; C2-C3-N5-C6 179°; C3-N5-C6-C7 129°; N5-C6-C7-C8 115°	0.42
3	H19-N1-C2-C3 71°; N1-C2-C3-O4 -158°; C2-C3-N5-C6 174°; C3-N5-C6-C7 149°; N5-C6-C7-C8 -121°	0.43
4	H19-N1-C2-C3 34°; N1-C2-C3-O4 -28°; C2-C3-N5-C6 -174°; C3-N5-C6-C7 86°; N5-C6-C7-C8 -100°	0.50
5	H19-N1-C2-C3 158°; N1-C2-C3-O4 168°; C2-C3-N5-C6 175°; C3-N5-C6-C7 -86°; N5-C6-C7-C8 97°	1.19